Computed bonds broken and formed (isolated molecules, 298.15 K, bond dissociation enthalpies in kJ/mol, machine-learned potential, ±1.8 kJ/mol)

OCC(F)F + water (O) → OCO + FCF; broken C-C in OCC(F)F 385.4, O-H in water (O) 496.4; formed C-O in OCO 412.8, C-H in FCF 425.1; ΔH 881.8 - 837.9 = 43.9 kJ/mol

hydroxymethyloxirane (OCC1CO1) + hydrogen chloride (Cl) → chlorooxirane (ClC1CO1) + methanol (CO); broken C-C in hydroxymethyloxirane (OCC1CO1) 394.1, Cl-H in hydrogen chloride (Cl) 431.1; formed C-Cl in chlorooxirane (ClC1CO1) 373.3, C-H in methanol (CO) 401.6; ΔH 825.2 - 774.9 = 50.3 kJ/mol

OCCF + chloromethane (CCl) → COCCF + hydrogen chloride (Cl); broken O-H in OCCF 448.7, C-Cl in chloromethane (CCl) 349.7; formed O-C in COCCF 352.2, H-Cl in hydrogen chloride (Cl) 431.1; ΔH 798.4 - 783.3 = 15.1 kJ/mol

OCF + hydrogen chloride (Cl) → FCCl + water (O); broken C-O in OCF 431.5, Cl-H in hydrogen chloride (Cl) 431.1; formed C-Cl in FCCl 355.1, O-H in water (O) 496.4; ΔH 862.6 - 851.5 = 11.1 kJ/mol